Calculated proton affinities (gas phase, 298.15 K, ±0.5 kcal/mol)

CSc1cccc(OC(C)=O)c1:

ion formed,atom,proton affinity (kcal/mol)
C[SH+]c1cccc(OC(C)=O)c1,S,202.6
CSc1cccc(OC(C)=[OH+])c1,O,202.1
CSc1cccc([OH+]C(C)=O)c1,O,183.2

NC(=O)C1CC(CO)CO1:

ion formed,atom,proton affinity (kcal/mol)
NC(=[OH+])C1CC(CO)CO1,O,222.4

FC(F)(F)CC(=S)C(F)(F)F:

ion formed,atom,proton affinity (kcal/mol)
FC(F)(F)CC(=[SH+])C(F)(F)F,S,176.8